# Conformers (calculated, isolated molecules, atoms numbered as in the SMILES, hydrogens last, ±0.004 eV)

## NC(=O)Nc1c(C(=O)Oc2cocn2)csc1C=O

conformer: shape, ΔE (eV)
1: H20-N1-C2-O3 -14°; N1-C2-N4-C5 -167°; C2-N4-C5-C6 137°; C5-C6-C7-O8 5°; C6-C7-O9-C10 -178°; hydrogen bond N4-H···O8 1.96 Å, 0.000
2: H20-N1-C2-O3 -12°; N1-C2-N4-C5 178°; C2-N4-C5-C6 40°; C5-C6-C7-O8 -154°; C6-C7-O9-C10 -174°; hydrogen bond N4-H···O19 1.99 Å, 0.001
3: H20-N1-C2-O3 -156°; N1-C2-N4-C5 175°; C2-N4-C5-C6 38°; C5-C6-C7-O8 -148°; C6-C7-O9-C10 -171°; hydrogen bond N4-H···O19 1.96 Å, 0.080
4: H20-N1-C2-O3 12°; N1-C2-N4-C5 9°; C2-N4-C5-C6 127°; C5-C6-C7-O8 8°; C6-C7-O9-C10 -178°; hydrogen bond N4-H···O8 2.11 Å, 0.109
5: H20-N1-C2-O3 -149°; N1-C2-N4-C5 -178°; C2-N4-C5-C6 -133°; C5-C6-C7-O8 -6°; C6-C7-O9-C10 178°; hydrogen bond N4-H···O8 2.04 Å, 0.125

## NC(=O)Nc1cc(Br)ccc1OC/C(O)=C/c1nnc(F)s1

1: H23-N1-C2-O3 -19°; N1-C2-N4-C5 -175°; C2-N4-C5-C6 -36°; C10-C11-O12-C13 80°; C11-O12-C13-C14 71°; hydrogen bond O15-H···N18 1.75 Å, 0.000
2: H23-N1-C2-O3 -14°; N1-C2-N4-C5 180°; C2-N4-C5-C6 8°; C10-C11-O12-C13 2°; C11-O12-C13-C14 -77°; hydrogen bond O15-H···N18 1.77 Å, 0.096
3: H23-N1-C2-O3 151°; N1-C2-N4-C5 -177°; C2-N4-C5-C6 -13°; C10-C11-O12-C13 -3°; C11-O12-C13-C14 78°; hydrogen bond O15-H···N18 1.77 Å, 0.096
4: H23-N1-C2-O3 14°; N1-C2-N4-C5 180°; C2-N4-C5-C6 -7°; C10-C11-O12-C13 -6°; C11-O12-C13-C14 80°; hydrogen bond O15-H···N18 1.77 Å, 0.096
5: H23-N1-C2-O3 -155°; N1-C2-N4-C5 -176°; C2-N4-C5-C6 -12°; C10-C11-O12-C13 97°; C11-O12-C13-C14 151°; hydrogen bond O15-H···N18 1.75 Å, 0.109